**Binding of pairs of molecules, calculated (gas phase, best geometry found, against the relaxed molecules far apart, from a machine-learned potential, ±0.004 eV)**

{"pair": "O=CC(Cl)Cl with C (methane)", "binding_energy_ev": 0.065}
{"pair": "O[C@@H](F)CCCl with C=C (ethylene)", "binding_energy_ev": 0.131}
{"pair": "CO[C@@H](C)Cl with CF (fluoromethane)", "binding_energy_ev": 0.140}
{"pair": "CC(=C=O)C[SiH3] with CCO (ethanol)", "binding_energy_ev": 0.157}
{"pair": "CC=C=CCO with c1cc[nH]c1 (pyrrole)", "binding_energy_ev": 0.162}
{"pair": "Clc1ccno1 with CC=O (acetaldehyde)", "binding_energy_ev": 0.166}
{"pair": "CS (methanethiol) with Cc1ccccc1 (toluene)", "binding_energy_ev": 0.172}
{"pair": "CCN=O with N#Cc1ccccc1 (benzonitrile)", "binding_energy_ev": 0.201}
{"pair": "O=CBr with F (hydrogen fluoride)", "binding_energy_ev": 0.238}
{"pair": "C=NCS with C1CCOC1 (tetrahydrofuran)", "binding_energy_ev": 0.245}
{"pair": "FC(F)CC=S with Oc1ccccc1 (phenol)", "binding_energy_ev": 0.279}
{"pair": "CP(C)C#[N+][O-] with Oc1ccccc1 (phenol)", "binding_energy_ev": 0.281}

12
O=CC(Cl)Cl and C, binding energy 0.065 eV
O 2.261 -1.673 1.288
C 1.758 -1.821 0.208
C 0.656 -0.909 -0.297
Cl 1.218 -0.142 -1.785
Cl -0.783 -1.895 -0.579
H 2.051 -2.618 -0.493
H 0.417 -0.139 0.427
C -1.514 1.838 0.246
H -1.801 1.058 0.946
H -1.424 1.417 -0.752
H -2.276 2.612 0.243
H -0.564 2.273 0.547

18
O[C@@H](F)CCCl and C=C, binding energy 0.131 eV
O 0.290 0.575 -0.691
C 0.341 -0.690 -0.156
F -0.456 -1.550 -0.906
C 1.759 -1.198 -0.206
C 2.672 -0.352 0.655
Cl 4.331 -1.012 0.639
H -0.583 0.944 -0.516
H -0.079 -0.717 0.854
H 1.772 -2.231 0.134
H 2.090 -1.175 -1.244
H 2.731 0.668 0.290
H 2.352 -0.344 1.694
C -2.884 0.604 0.243
C -2.850 1.757 -0.425
H -2.839 -0.347 -0.270
H -2.963 0.582 1.321
H -2.898 2.707 0.087
H -2.785 1.780 -1.504

17
CO[C@@H](C)Cl and CF, binding energy 0.140 eV
C 1.546 -1.041 -0.335
O 0.351 -0.488 -0.863
C -0.791 -1.026 -0.315
C -1.978 -0.214 -0.752
Cl -1.021 -2.755 -0.865
H 2.367 -0.476 -0.766
H 1.637 -2.091 -0.611
H 1.560 -0.946 0.753
H -0.709 -1.108 0.768
H -1.863 0.803 -0.382
H -2.893 -0.640 -0.350
H -2.034 -0.202 -1.837
C 0.798 2.088 1.074
F 0.126 1.113 1.797
H 0.542 3.060 1.486
H 1.867 1.910 1.165
H 0.495 2.014 0.033